Bond dissociation enthalpies (calculated, gas phase, 298.15 K, some bonds left out, from a machine-learned potential, ±3 kJ/mol)

COC(=O)CNS(=O)(=O)c1cccc(C=O)c1:

bond: radicals formed, bond dissociation enthalpy (kJ/mol)
C-O: methyl radical ([CH3]) + [O]C(=O)CNS(=O)(=O)c1cccc(C=O)c1, 380.4
C-O: methoxy radical (C[O]) + O=[C]CNS(=O)(=O)c1cccc(C=O)c1, 428.3
C-C: CO[C]=O + [CH2]NS(=O)(=O)c1cccc(C=O)c1, 375.1
C-N: [CH2]C(=O)OC + [NH]S(=O)(=O)c1cccc(C=O)c1, 373.6
N-S: COC(=O)C[NH] + O=Cc1cccc([S](=O)=O)c1, 315.9
C-S: COC(=O)CN[S](=O)=O + O=Cc1c[c]ccc1, 357.7
C-C: COC(=O)CNS(=O)(=O)c1c[c]ccc1 + formyl radical ([CH]=O), 413.4
C-H: [CH2]OC(=O)CNS(=O)(=O)c1cccc(C=O)c1 + hydrogen atom ([H]), 419.6
C-H: COC(=O)[CH]NS(=O)(=O)c1cccc(C=O)c1 + hydrogen atom ([H]), 363.9
N-H: COC(=O)C[N]S(=O)(=O)c1cccc(C=O)c1 + hydrogen atom ([H]), 442.5
C-H: COC(=O)CNS(=O)(=O)c1[c]ccc(C=O)c1 + hydrogen atom ([H]), 479.6
C-H: COC(=O)CNS(=O)(=O)c1c[c]cc(C=O)c1 + hydrogen atom ([H]), 474.3
C-H: COC(=O)CNS(=O)(=O)c1cc[c]c(C=O)c1 + hydrogen atom ([H]), 476.9
C-H: COC(=O)CNS(=O)(=O)c1cccc([C]=O)c1 + hydrogen atom ([H]), 382.1
C-H: COC(=O)CNS(=O)(=O)c1[c]c(C=O)ccc1 + hydrogen atom ([H]), 482.5

COC(=O)CNS(=O)(=O)c1cccc(CN)c1:

C-O: methoxy radical (C[O]) + NCc1cccc(S(=O)(=O)NC[C]=O)c1, 425.3
C-C: CO[C]=O + [CH2]NS(=O)(=O)c1cccc(CN)c1, 373.0
C-N: [CH2]C(=O)OC + [NH]S(=O)(=O)c1cccc(CN)c1, 360.8
N-S: COC(=O)C[NH] + NCc1cccc([S](=O)=O)c1, 311.1
C-S: COC(=O)CN[S](=O)=O + NCc1c[c]ccc1, 360.5
C-C: COC(=O)CNS(=O)(=O)c1c[c]ccc1 + [CH2]N, 401.2
C-N: [CH2]c1cccc(S(=O)(=O)NCC(=O)OC)c1 + amino radical ([NH2]), 307.6
C-H: [CH2]OC(=O)CNS(=O)(=O)c1cccc(CN)c1 + hydrogen atom ([H]), 419.0
C-H: COC(=O)[CH]NS(=O)(=O)c1cccc(CN)c1 + hydrogen atom ([H]), 359.6
N-H: COC(=O)C[N]S(=O)(=O)c1cccc(CN)c1 + hydrogen atom ([H]), 443.1
C-H: COC(=O)CNS(=O)(=O)c1[c]ccc(CN)c1 + hydrogen atom ([H]), 479.9
C-H: COC(=O)CNS(=O)(=O)c1c[c]cc(CN)c1 + hydrogen atom ([H]), 470.4
C-H: COC(=O)CNS(=O)(=O)c1cc[c]c(CN)c1 + hydrogen atom ([H]), 468.9
C-H: COC(=O)CNS(=O)(=O)c1cccc([CH]N)c1 + hydrogen atom ([H]), 339.8
N-H: COC(=O)CNS(=O)(=O)c1cccc(C[NH])c1 + hydrogen atom ([H]), 423.3
C-H: COC(=O)CNS(=O)(=O)c1[c]c(CN)ccc1 + hydrogen atom ([H]), 478.1

COC(=O)CNS(=O)(=O)c1cccc(Cl)c1:

C-O: methyl radical ([CH3]) + [O]C(=O)CNS(=O)(=O)c1cccc(Cl)c1, 372.0
C-O: methoxy radical (C[O]) + O=[C]CNS(=O)(=O)c1cccc(Cl)c1, 420.0
C-C: CO[C]=O + [CH2]NS(=O)(=O)c1cccc(Cl)c1, 367.2
C-N: [CH2]C(=O)OC + [NH]S(=O)(=O)c1cccc(Cl)c1, 354.5
N-S: COC(=O)C[NH] + O=[S](=O)c1cccc(Cl)c1, 307.7
C-S: COC(=O)CN[S](=O)=O + Clc1c[c]ccc1, 349.4
C-Cl: COC(=O)CNS(=O)(=O)c1c[c]ccc1 + chlorine atom ([Cl]), 396.4
C-H: [CH2]OC(=O)CNS(=O)(=O)c1cccc(Cl)c1 + hydrogen atom ([H]), 411.0
C-H: COC(=O)[CH]NS(=O)(=O)c1cccc(Cl)c1 + hydrogen atom ([H]), 355.3
N-H: COC(=O)C[N]S(=O)(=O)c1cccc(Cl)c1 + hydrogen atom ([H]), 437.3
C-H: COC(=O)CNS(=O)(=O)c1[c]ccc(Cl)c1 + hydrogen atom ([H]), 478.7
C-H: COC(=O)CNS(=O)(=O)c1c[c]cc(Cl)c1 + hydrogen atom ([H]), 465.4
C-H: COC(=O)CNS(=O)(=O)c1cc[c]c(Cl)c1 + hydrogen atom ([H]), 480.5
C-H: COC(=O)CNS(=O)(=O)c1[c]c(Cl)ccc1 + hydrogen atom ([H]), 483.8

COC(=O)CNS(=O)(=O)c1cccc(N(C)C)c1:

C-O: methyl radical ([CH3]) + CN(C)c1cccc(S(=O)(=O)NCC([O])=O)c1, 375.9
C-O: methoxy radical (C[O]) + CN(C)c1cccc(S(=O)(=O)NC[C]=O)c1, 426.4
C-C: CO[C]=O + [CH2]NS(=O)(=O)c1cccc(N(C)C)c1, 375.2
C-N: [CH2]C(=O)OC + CN(C)c1cccc(S([NH])(=O)=O)c1, 361.4
N-S: COC(=O)C[NH] + CN(C)c1cccc([S](=O)=O)c1, 313.2
C-S: COC(=O)CN[S](=O)=O + CN(C)c1c[c]ccc1, 364.8
C-N: COC(=O)CNS(=O)(=O)c1c[c]ccc1 + C[N]C, 403.7
C-N: C[N]c1cccc(S(=O)(=O)NCC(=O)OC)c1 + methyl radical ([CH3]), 299.7
C-H: [CH2]OC(=O)CNS(=O)(=O)c1cccc(N(C)C)c1 + hydrogen atom ([H]), 418.8
C-H: COC(=O)[CH]NS(=O)(=O)c1cccc(N(C)C)c1 + hydrogen atom ([H]), 361.6
N-H: COC(=O)C[N]S(=O)(=O)c1cccc(N(C)C)c1 + hydrogen atom ([H]), 443.6
C-H: COC(=O)CNS(=O)(=O)c1[c]ccc(N(C)C)c1 + hydrogen atom ([H]), 483.6
C-H: COC(=O)CNS(=O)(=O)c1c[c]cc(N(C)C)c1 + hydrogen atom ([H]), 470.8
C-H: COC(=O)CNS(=O)(=O)c1cc[c]c(N(C)C)c1 + hydrogen atom ([H]), 466.6
C-H: [CH2]N(C)c1cccc(S(=O)(=O)NCC(=O)OC)c1 + hydrogen atom ([H]), 378.7
C-H: COC(=O)CNS(=O)(=O)c1[c]c(N(C)C)ccc1 + hydrogen atom ([H]), 471.7

COC(=O)CNS(=O)(=O)c1ccccc1:

C-O: methyl radical ([CH3]) + [O]C(=O)CNS(=O)(=O)c1ccccc1, 378.1
C-O: methoxy radical (C[O]) + O=[C]CNS(=O)(=O)c1ccccc1, 426.4
C-C: CO[C]=O + [CH2]NS(=O)(=O)c1ccccc1, 373.8
C-N: [CH2]C(=O)OC + [NH]S(=O)(=O)c1ccccc1, 359.9
N-S: COC(=O)C[NH] + O=[S](=O)c1ccccc1, 312.6
C-S: COC(=O)CN[S](=O)=O + phenyl radical ([c]1ccccc1), 359.4
C-H: [CH2]OC(=O)CNS(=O)(=O)c1ccccc1 + hydrogen atom ([H]), 419.1
C-H: COC(=O)[CH]NS(=O)(=O)c1ccccc1 + hydrogen atom ([H]), 361.1
N-H: COC(=O)C[N]S(=O)(=O)c1ccccc1 + hydrogen atom ([H]), 443.4
C-H: COC(=O)CNS(=O)(=O)c1[c]cccc1 + hydrogen atom ([H]), 478.5
C-H: COC(=O)CNS(=O)(=O)c1c[c]ccc1 + hydrogen atom ([H]), 473.3
C-H: COC(=O)CNS(=O)(=O)c1cc[c]cc1 + hydrogen atom ([H]), 472.8

COC(=O)c1cccc(S(=O)(=O)NCBr)c1:

C-O: methyl radical ([CH3]) + [O]C(=O)c1cccc(S(=O)(=O)NCBr)c1, 372.4
C-O: methoxy radical (C[O]) + O=[C]c1cccc(S(=O)(=O)NCBr)c1, 425.2
C-C: CO[C]=O + O=S(=O)(NCBr)c1c[c]ccc1, 451.5
C-S: COC(=O)c1c[c]ccc1 + O=[S](=O)NCBr, 358.8
N-S: COC(=O)c1cccc([S](=O)=O)c1 + [NH]CBr, 312.7
C-N: COC(=O)c1cccc(S([NH])(=O)=O)c1 + [CH2]Br, 376.8
C-Br: [CH2]NS(=O)(=O)c1cccc(C(=O)OC)c1 + bromine atom ([Br]), 279.2
C-H: [CH2]OC(=O)c1cccc(S(=O)(=O)NCBr)c1 + hydrogen atom ([H]), 416.5
C-H: COC(=O)c1[c]ccc(S(=O)(=O)NCBr)c1 + hydrogen atom ([H]), 482.7
C-H: COC(=O)c1c[c]cc(S(=O)(=O)NCBr)c1 + hydrogen atom ([H]), 475.5
C-H: COC(=O)c1cc[c]c(S(=O)(=O)NCBr)c1 + hydrogen atom ([H]), 478.8
N-H: COC(=O)c1cccc(S(=O)(=O)[N]CBr)c1 + hydrogen atom ([H]), 440.6
C-H: COC(=O)c1cccc(S(=O)(=O)N[CH]Br)c1 + hydrogen atom ([H]), 404.2
C-H: COC(=O)c1[c]c(S(=O)(=O)NCBr)ccc1 + hydrogen atom ([H]), 481.9

COC(=O)c1cccc(S(=O)(=O)NCC(C)C)c1:

C-O: methyl radical ([CH3]) + CC(C)CNS(=O)(=O)c1cccc(C([O])=O)c1, 370.9
C-O: methoxy radical (C[O]) + CC(C)CNS(=O)(=O)c1cccc([C]=O)c1, 424.3
C-C: CO[C]=O + CC(C)CNS(=O)(=O)c1c[c]ccc1, 450.4
C-S: COC(=O)c1c[c]ccc1 + CC(C)CN[S](=O)=O, 353.1
N-S: COC(=O)c1cccc([S](=O)=O)c1 + CC(C)C[NH], 312.9
C-N: COC(=O)c1cccc(S([NH])(=O)=O)c1 + [CH2]C(C)C, 379.4
C-C: [CH2]NS(=O)(=O)c1cccc(C(=O)OC)c1 + isopropyl radical (C[CH]C), 352.6
C-C: C[CH]CNS(=O)(=O)c1cccc(C(=O)OC)c1 + methyl radical ([CH3]), 373.0
C-H: [CH2]OC(=O)c1cccc(S(=O)(=O)NCC(C)C)c1 + hydrogen atom ([H]), 417.1
C-H: COC(=O)c1[c]ccc(S(=O)(=O)NCC(C)C)c1 + hydrogen atom ([H]), 478.2
C-H: COC(=O)c1c[c]cc(S(=O)(=O)NCC(C)C)c1 + hydrogen atom ([H]), 474.6
C-H: COC(=O)c1cc[c]c(S(=O)(=O)NCC(C)C)c1 + hydrogen atom ([H]), 478.8
N-H: COC(=O)c1cccc(S(=O)(=O)[N]CC(C)C)c1 + hydrogen atom ([H]), 422.6
C-H: COC(=O)c1cccc(S(=O)(=O)N[CH]C(C)C)c1 + hydrogen atom ([H]), 397.8
C-H: COC(=O)c1cccc(S(=O)(=O)NC[C](C)C)c1 + hydrogen atom ([H]), 407.2
C-H: [CH2]C(C)CNS(=O)(=O)c1cccc(C(=O)OC)c1 + hydrogen atom ([H]), 428.8
C-H: COC(=O)c1[c]c(S(=O)(=O)NCC(C)C)ccc1 + hydrogen atom ([H]), 481.2

COC(=O)c1cccc(S(=O)(=O)NCC(N)=O)c1:

C-O: methyl radical ([CH3]) + NC(=O)CNS(=O)(=O)c1cccc(C([O])=O)c1, 371.4
C-O: methoxy radical (C[O]) + NC(=O)CNS(=O)(=O)c1cccc([C]=O)c1, 425.1
C-C: CO[C]=O + NC(=O)CNS(=O)(=O)c1c[c]ccc1, 454.5
C-S: COC(=O)c1c[c]ccc1 + NC(=O)CN[S](=O)=O, 360.7
N-S: COC(=O)c1cccc([S](=O)=O)c1 + [NH]CC(N)=O, 310.0
C-N: COC(=O)c1cccc(S([NH])(=O)=O)c1 + [CH2]C(N)=O, 368.5
C-C: [CH2]NS(=O)(=O)c1cccc(C(=O)OC)c1 + N[C]=O, 353.0
C-N: COC(=O)c1cccc(S(=O)(=O)NC[C]=O)c1 + amino radical ([NH2]), 425.2
C-H: [CH2]OC(=O)c1cccc(S(=O)(=O)NCC(N)=O)c1 + hydrogen atom ([H]), 416.6
C-H: COC(=O)c1[c]ccc(S(=O)(=O)NCC(N)=O)c1 + hydrogen atom ([H]), 477.7
C-H: COC(=O)c1c[c]cc(S(=O)(=O)NCC(N)=O)c1 + hydrogen atom ([H]), 475.0
C-H: COC(=O)c1cc[c]c(S(=O)(=O)NCC(N)=O)c1 + hydrogen atom ([H]), 482.3
N-H: COC(=O)c1cccc(S(=O)(=O)[N]CC(N)=O)c1 + hydrogen atom ([H]), 431.4
C-H: COC(=O)c1cccc(S(=O)(=O)N[CH]C(N)=O)c1 + hydrogen atom ([H]), 365.3
N-H: COC(=O)c1cccc(S(=O)(=O)NCC([NH])=O)c1 + hydrogen atom ([H]), 470.5
C-H: COC(=O)c1[c]c(S(=O)(=O)NCC(N)=O)ccc1 + hydrogen atom ([H]), 478.6